## Calculated reaction thermochemistry (isolated molecules, 298.15 K, machine-learned potential, ±0.03 eV)

reaction	heat of reaction (eV)
CS(=O)(=O)COC(=O)CC1CC1 + C (methane) -> CC(=O)OCS(C)(=O)=O + CC1CC1 (methylcyclopropane)	0.136
CS(=O)(=O)COC(=O)CC1CC1 + ClCl (chlorine) -> O=C(CC1CC1)OCS(=O)(=O)CCl + Cl (hydrogen chloride)	-0.977
C#CC=CCNC(C)=O + Br (hydrogen bromide) -> C#CC(Br)CCNC(C)=O	-0.578
C#CC=CCNC(C)=O + O (water) -> C#CCC(O)CNC(C)=O	-0.532
COCC1CSCS1 + ClCl (chlorine) -> COCC1CSC(Cl)S1 + Cl (hydrogen chloride)	-1.193
COCC1CSCS1 + ClCl (chlorine) -> COCC1SCSC1Cl + Cl (hydrogen chloride)	-1.226